Calculated electron affinities of radicals (isolated molecules, 298.15 K, from a machine-learned potential, ±2 kJ/mol)

{"radical": "O=Cc1cc([S])ccn1", "anion": "O=Cc1cc([S-])ccn1", "electron_affinity_kj_per_mol": 306}